## Geometry (calculated, gas phase, Å, at the energy minimum)

### CSC[C@@H](O)[SiH3], C3H10OSSi

Rotational constants (GHz): 4.706, 1.076, 1.029

16
CSC[C@@H](O)[SiH3] C3H10OSSi
H -1.694 0.863 -0.835
H -1.716 -3.150 -0.539
Si 1.543 1.936 0.035
H 2.731 1.191 0.504
H 1.099 2.858 1.098
H 1.887 2.688 -1.184
H 0.528 -0.027 -1.063
O -0.922 1.444 -0.861
H -0.124 -2.879 0.191
H -0.590 -2.018 -1.299
H 0.563 -0.662 1.321
C 0.163 0.699 -0.323
S -1.699 -1.121 0.663
C -0.945 -2.408 -0.348
H -0.567 0.644 1.707
C -0.257 -0.057 0.932

### FC(F)(F)CNCCl, C3H5ClF3N

Rotational constants (GHz): 3.837, 0.715, 0.686

13
FC(F)(F)CNCCl C3H5ClF3N
N -0.328 0.664 -0.297
C -1.144 0.454 -1.423
H -1.930 -0.260 -1.204
H 0.359 1.387 -0.462
F 1.714 0.795 1.568
F -0.095 0.092 2.502
H -1.557 1.390 -1.777
H 1.092 -0.929 -0.363
C 0.283 -0.525 0.252
F 1.505 -1.289 2.093
H -0.475 -1.298 0.371
Cl -0.270 -0.255 -2.877
C 0.847 -0.228 1.618

### CC(=O)C(=N)CCF, C5H8FNO

Rotational constants (GHz): 3.227, 1.379, 1.173

16
CC(=O)C(=N)CCF C5H8FNO
H 2.216 -2.257 -0.982
C 1.164 -1.993 -1.007
C -0.692 0.811 1.024
C 0.919 -0.874 -0.041
H -2.305 -0.506 -0.427
N -1.397 -0.938 -0.589
O 1.799 -0.367 0.624
F -1.000 2.377 -0.725
H 0.869 -1.685 -2.009
H -1.747 0.896 1.284
C -0.496 -0.357 0.099
C -0.226 2.107 0.397
H -0.348 2.939 1.088
H -0.114 0.655 1.935
H 0.813 2.043 0.080
H 0.544 -2.849 -0.751

### CC(=O)C/C(O)=C\C(N)=O, C6H9NO3

Rotational constants (GHz): 2.410, 0.767, 0.605

19
CC(=O)C/C(O)=C\C(N)=O C6H9NO3
C -0.659 0.902 0.011
N 0.831 0.985 3.343
H 0.495 1.901 3.567
C -0.239 -0.578 -1.987
H -1.694 -0.868 -0.504
H -1.278 1.497 -1.666
O 0.742 -0.816 1.999
H -0.059 -1.137 0.102
H 0.142 -2.669 -2.063
C 0.623 -1.740 -2.373
H 0.800 -1.742 -3.443
O -1.247 1.841 -0.756
C -0.662 -0.497 -0.533
H 1.194 0.406 4.076
H 1.566 -1.677 -1.829
H -0.264 2.310 1.472
C 0.483 0.368 2.176
O -0.607 0.251 -2.800
C -0.167 1.265 1.208